**Conformers, computed (isolated molecules, atoms numbered as in the SMILES, hydrogens last, from a machine-learned potential, ±0.1 kcal/mol)**

**FC(F)/N=C/C=C/Cc1ccccc1**

conformer,shape,energy above the lowest (kcal/mol)
1,F1-C2-N4-C5 9°; N4-C5-C6-C7 -180°; C6-C7-C8-C9 0°; C7-C8-C9-C10 89°,0.00
2,F1-C2-N4-C5 10°; N4-C5-C6-C7 -180°; C6-C7-C8-C9 119°; C7-C8-C9-C10 -60°,0.14
3,F1-C2-N4-C5 8°; N4-C5-C6-C7 179°; C6-C7-C8-C9 117°; C7-C8-C9-C10 106°,0.19
4,F1-C2-N4-C5 -10°; N4-C5-C6-C7 -180°; C6-C7-C8-C9 121°; C7-C8-C9-C10 100°,0.19
5,F1-C2-N4-C5 60°; N4-C5-C6-C7 180°; C6-C7-C8-C9 0°; C7-C8-C9-C10 89°,1.77

**FC(F)/N=C/C=C\Cc1ccccc1**

conformer,shape,energy above the lowest (kcal/mol)
1,F1-C2-N4-C5 129°; N4-C5-C6-C7 -180°; C6-C7-C8-C9 -119°; C7-C8-C9-C10 -106°,0.00
2,F1-C2-N4-C5 127°; N4-C5-C6-C7 -180°; C6-C7-C8-C9 116°; C7-C8-C9-C10 -63°,0.01
3,F1-C2-N4-C5 129°; N4-C5-C6-C7 -180°; C6-C7-C8-C9 119°; C7-C8-C9-C10 -83°,0.14
4,F1-C2-N4-C5 58°; N4-C5-C6-C7 179°; C6-C7-C8-C9 120°; C7-C8-C9-C10 100°,1.82

**FC(F)/N=C\C=C/Cc1ccccc1**

conformer,shape,energy above the lowest (kcal/mol)
1,F1-C2-N4-C5 -65°; N4-C5-C6-C7 180°; C6-C7-C8-C9 119°; C7-C8-C9-C10 107°,0.00
2,F1-C2-N4-C5 176°; N4-C5-C6-C7 -175°; C6-C7-C8-C9 117°; C7-C8-C9-C10 -80°,0.04
3,F1-C2-N4-C5 67°; N4-C5-C6-C7 176°; C6-C7-C8-C9 116°; C7-C8-C9-C10 100°,0.04
4,F1-C2-N4-C5 61°; N4-C5-C6-C7 180°; C6-C7-C8-C9 120°; C7-C8-C9-C10 119°,0.70

**FC(F)/N=C\C=C\Cc1ccccc1**

conformer,shape,energy above the lowest (kcal/mol)
1,F1-C2-N4-C5 66°; N4-C5-C6-C7 -180°; C6-C7-C8-C9 4°; C7-C8-C9-C10 90°,0.00
2,F1-C2-N4-C5 64°; N4-C5-C6-C7 178°; C6-C7-C8-C9 121°; C7-C8-C9-C10 95°,0.67
3,F1-C2-N4-C5 -60°; N4-C5-C6-C7 180°; C6-C7-C8-C9 0°; C7-C8-C9-C10 89°,0.85

**C#Cc1cc(F)cc(B(O)OCCO)c1C=C**

conformer,shape,energy above the lowest (kcal/mol)
1,C7-C8-B9-O10 160°; C8-B9-O10-H21 9°; C8-B9-O11-C12 177°; B9-O11-C12-C13 -177°; O11-C12-C13-O14 -61°,0.00
2,C7-C8-B9-O10 66°; C8-B9-O10-H21 5°; C8-B9-O11-C12 -2°; B9-O11-C12-C13 -139°; O11-C12-C13-O14 -59°,2.58
3,C7-C8-B9-O10 158°; C8-B9-O10-H21 -1°; C8-B9-O11-C12 177°; B9-O11-C12-C13 88°; O11-C12-C13-O14 176°,2.90
4,C7-C8-B9-O10 125°; C8-B9-O10-H21 4°; C8-B9-O11-C12 -7°; B9-O11-C12-C13 123°; O11-C12-C13-O14 -60°,4.29
5,C7-C8-B9-O10 46°; C8-B9-O10-H21 5°; C8-B9-O11-C12 172°; B9-O11-C12-C13 -107°; O11-C12-C13-O14 68°,4.97

**COC(=O)[C@@H](NOc1ccccc1)C(=O)O**

conformer,shape,energy above the lowest (kcal/mol)
1,C1-O2-C3-O4 4°; O2-C3-C5-N6 33°; C3-C5-N6-O7 62°; C5-N6-O7-C8 -131°; N6-O7-C8-C9 175°; hydrogen bond O16-H···O4 1.72 Å,0.00
2,C1-O2-C3-O4 0°; O2-C3-C5-N6 17°; C3-C5-N6-O7 -86°; C5-N6-O7-C8 132°; N6-O7-C8-C9 5°; hydrogen bond O16-H···O4 1.75 Å,0.43
3,C1-O2-C3-O4 -1°; O2-C3-C5-N6 158°; C3-C5-N6-O7 172°; C5-N6-O7-C8 107°; N6-O7-C8-C9 4°,1.68
4,C1-O2-C3-O4 -1°; O2-C3-C5-N6 154°; C3-C5-N6-O7 173°; C5-N6-O7-C8 105°; N6-O7-C8-C9 -177°,1.70
5,C1-O2-C3-O4 0°; O2-C3-C5-N6 158°; C3-C5-N6-O7 -66°; C5-N6-O7-C8 -105°; N6-O7-C8-C9 -5°,2.15